Reaction enthalpies from bond strengths, computed (isolated molecules, 298.15 K, bond dissociation enthalpies in kJ/mol, ±2 kJ/mol)

C#CCC(N)CCC + chlorine (ClCl) → C#CCC(N)Cl + CCCCl: ΔH -110 kJ/mol
  broken: C-C in C#CCC(N)CCC 348, Cl-Cl in chlorine (ClCl) 242
  formed: C-Cl in C#CCC(N)Cl 344, C-Cl in CCCCl 356